## Bonds broken and formed (computed, gas phase, 298.15 K, bond dissociation enthalpies in kcal/mol, ±0.5 kcal/mol)

ON=CC1C2CCCC12 + ClCl → ON=CC1C2CC(Cl)CC12 + Cl
Broken: C-H in ON=CC1C2CCCC12 97.6, Cl-Cl in ClCl 57.8
Formed: C-Cl in ON=CC1C2CC(Cl)CC12 81.6, H-Cl in Cl 103.0
ΔH = 155.4 - 184.6 = -29.2 kcal/mol